Tautomers, calculated (gas phase, 298.15 K, machine-learned potential, ±0.016 eV)

tautomer A: tautomer B; ΔH (A to B) (eV); ΔG (A to B) (eV); B at equilibrium (%)
OC(O)=CCCCBr: O=C(O)CCCCBr; -1.083; -1.106; >99
CCC(Cl)=C(N)O: CCC(Cl)C(N)=O; -1.015; -1.011; >99
CCC(Cl)C(=N)O: CCC(Cl)C(N)=O; -0.537; -0.552; >99
C=C(O)CC(Cl)CC: CCC(Cl)CC(C)=O; -0.499; -0.530; >99
CCC(Cl)C=C(C)O: CCC(Cl)CC(C)=O; -0.450; -0.485; >99